Computed heats of reaction (isolated molecules, 298.15 K, ±0.03 eV)

reaction,type,heat of reaction (eV),ΔG (eV)
OOCCOc1ccccc1 + O[N+](=O)[O-] = O=[N+]([O-])c1ccccc1OCCOO + O,nitration of the aromatic ring with nitric acid,-1.133,-1.060
OOCCOc1ccccc1 + ClCl = OOCC(Cl)Oc1ccccc1 + Cl,chlorination of a saturated carbon,-1.341,-1.341
OOCCOc1ccccc1 + ClCl = OOC(Cl)COc1ccccc1 + Cl,chlorination of a saturated carbon,-1.378,-1.365
OOCCOc1ccccc1 + ClCl = OOCCOc1ccccc1Cl + Cl,chlorination of the aromatic ring,-1.184,-1.179
OOCCOc1ccccc1 + ClCl = OOCCOc1ccc(Cl)cc1 + Cl,chlorination of the aromatic ring,-1.244,-1.221
OOCCOc1ccccc1 = O=CCOc1ccccc1 + O,loss of water from the hydroperoxide,-2.436,-2.931
OOCCOc1ccccc1 + CSC = OCCOc1ccccc1 + CS(C)=O,oxidation of dimethyl sulfide by the hydroperoxide,-2.018,-2.021
OOCCOc1ccccc1 + C = CCOO + COc1ccccc1,exchange of groups with methane,0.196,0.069
OOCCc1ccc(C(F)(F)F)cc1 = O=CCc1ccc(C(F)(F)F)cc1 + O,loss of water from the hydroperoxide,-2.474,-2.963
OOCCc1ccc(C(F)(F)F)cc1 + ClCl = OOCC(Cl)c1ccc(C(F)(F)F)cc1 + Cl,chlorination of a saturated carbon,-1.229,-1.197
OOCCc1ccc(C(F)(F)F)cc1 + [H][H] = OCCc1ccc(C(F)(F)F)cc1 + O,reduction of the hydroperoxide with hydrogen,-3.286,-3.383
OOCCc1ccc(C(F)(F)F)cc1 + ClCl = OOC(Cl)Cc1ccc(C(F)(F)F)cc1 + Cl,chlorination of a saturated carbon,-1.436,-1.392
OOCCc1ccc(C(F)(F)F)cc1 + C = CCc1ccc(C(F)(F)F)cc1 + COO,exchange of groups with methane,0.249,0.133
OOCCc1ccc(C(F)(F)F)cc1 + O[N+](=O)[O-] = O=[N+]([O-])c1cc(CCOO)ccc1C(F)(F)F + O,nitration of the aromatic ring with nitric acid,-0.986,-0.903
OOCCc1ccc(C(F)(F)F)cc1 + CSC = OCCc1ccc(C(F)(F)F)cc1 + CS(C)=O,oxidation of dimethyl sulfide by the hydroperoxide,-1.964,-1.948
OOCCc1ccc(C(F)(F)F)cc1 + ClCl = OOCCc1ccc(C(F)(F)F)cc1Cl + Cl,chlorination of the aromatic ring,-1.274,-1.240
OOCCc1cccs1 + ClCl = OOCC(Cl)c1cccs1 + Cl,chlorination of a saturated carbon,-1.230,-1.220
OOCCc1cccs1 + O[N+](=O)[O-] = O=[N+]([O-])c1ccc(CCOO)s1 + O,nitration of the aromatic ring with nitric acid,-1.184,-1.136
OOCCc1cccs1 + C = CCc1cccs1 + COO,exchange of groups with methane,0.240,0.117
OOCCc1cccs1 = O=CCc1cccs1 + O,loss of water from the hydroperoxide,-2.494,-3.000
OOCCc1cccs1 + O[N+](=O)[O-] = O=[N+]([O-])c1csc(CCOO)c1 + O,nitration of the aromatic ring with nitric acid,-1.273,-1.229
OOCCc1cccs1 + ClCl = OOCCc1ccc(Cl)s1 + Cl,chlorination of the aromatic ring,-1.096,-1.105
OOCCc1cccs1 + ClCl = OOC(Cl)Cc1cccs1 + Cl,chlorination of a saturated carbon,-1.448,-1.426
OOCCc1cccs1 + C = CCOO + Cc1cccs1,exchange of groups with methane,0.110,-0.027
C#CC(C)OS(C)(=O)=O + ClCl = C#CC(C)(Cl)OS(C)(=O)=O + Cl,chlorination of a saturated carbon,-1.112,-1.055
C#CC(C)OS(C)(=O)=O + O = C#CC(C)O + CS(=O)(=O)O,hydrolysis of the sulfonate or sulfate,0.089,0.022
C#CC(C)OS(C)(=O)=O + C = C#C + CC(C)OS(C)(=O)=O,exchange of groups with methane,0.044,0.044
C#CC(C)OS(C)(=O)=O + [H][H] = C=CC(C)OS(C)(=O)=O,hydrogenation of the C#C bond to C=C,-1.910,-1.523
C#CC(C)OS(C)(=O)=O + N = C#CC(C)N + CS(=O)(=O)O,exchange of methylsulfonyloxy for amino,-0.059,-0.118
C#CC(C)OS(C)(=O)=O + ClCl = C#CC(CCl)OS(C)(=O)=O + Cl,chlorination of a saturated carbon,-1.108,-1.085